## Computed geometry (gas phase, Å, at the energy minimum)

29
C9H11ClF3NO4
C -0.122 0.276 -0.524
C 1.232 1.601 -2.195
H 0.914 2.629 -2.331
H -2.937 1.089 -0.391
C -2.673 -0.270 1.078
H 1.073 1.935 -0.043
H 2.230 -0.734 -0.223
H 0.650 0.954 -2.850
O -0.922 -0.069 -1.346
C -1.989 -0.474 2.419
C -1.300 -0.836 1.155
H -2.333 -1.277 3.050
C 1.108 1.110 -0.752
H -1.624 0.414 2.911
C -0.239 -2.927 1.364
O -1.204 -2.183 0.779
O -0.198 -0.068 0.796
Cl 3.656 2.839 -1.913
O 3.066 0.257 -1.794
C 2.406 0.293 -0.527
N -2.797 1.076 0.610
F 0.973 -2.656 0.876
H -3.429 -1.003 0.821
C 2.704 1.389 -2.487
F -0.176 -2.759 2.683
H 2.973 1.269 -3.529
H -3.582 1.534 1.050
F -0.507 -4.195 1.112
H 3.048 0.784 0.203
SMILES: N[C@@H]1C[C@@]1(OC(=O)[C@H]1CO[C@H](Cl)C1)OC(F)(F)F

22
C7H11NO3
H -3.141 1.968 -0.349
H 2.601 0.153 -1.601
C -2.168 1.498 -0.247
H -3.206 -0.416 -0.755
H 1.073 -1.953 -1.459
C -1.143 -0.706 -0.839
H 4.507 -0.236 -0.133
C 2.536 -0.553 -0.783
H 0.295 0.538 -0.131
C 1.207 -1.243 -0.641
H -2.295 1.710 2.935
H -1.448 2.025 -0.875
C -1.694 1.619 1.174
C -2.237 0.041 -0.635
O -2.701 1.700 2.059
C 3.579 -0.767 0.015
O -0.534 1.601 1.516
H 3.529 -1.484 0.822
O 1.124 -2.042 0.525
H 1.195 -1.454 1.283
H -1.244 -1.741 -1.139
N 0.164 -0.257 -0.743
SMILES: C=C[C@@H](O)N/C=C\CC(=O)O